# Acidities (calculated, gas phase, 298.15 K, machine-learned potential, ±2 kJ/mol)

## OCc1ccc(Cl)s1

ion formed	atom	deprotonation enthalpy (kJ/mol)
[O-]Cc1ccc(Cl)s1	O	1514.5

## COc1coc(CO)n1

ion formed	atom	deprotonation enthalpy (kJ/mol)
COc1coc(C[O-])n1	O	1542.2

## CP(C)C(O)C(O)CO

ion formed	atom	deprotonation enthalpy (kJ/mol)
CP(C)C([O-])C(O)CO	O	1445.5
CP(C)C(O)C([O-])CO	O	1449.6

## C=CC(P(C)C)S(C)=O

ion formed	atom	deprotonation enthalpy (kJ/mol)
C=C[C-](P(C)C)S(C)=O	C	1479.2
C=CC(P(C)C)S([CH2-])=O	C	1553.1

## NCC=NCN

ion formed	atom	deprotonation enthalpy (kJ/mol)
[NH-]CC=NCN	N	1618.1
[NH-]CN=CCN	N	1620.2